Isomers, calculated (gas phase, 298.15 K, machine-learned potential, ±0.009 eV)

C10H14O:

isomer,ΔH relative to the lowest isomer listed (eV)
C=C/C=C(/CC(C)=O)C1CC1,0.035
C=C/C=C(\CC(C)=O)C1CC1,0.000

C6H6ClF3O:

isomer,ΔH relative to the lowest isomer listed (eV)
C=CO[C@H](Cl)/C=C/C(F)(F)F,0.000
C=CO[C@H](Cl)/C=C\C(F)(F)F,0.131